# Conformers (calculated, isolated molecules, atoms numbered as in the SMILES, hydrogens last, machine-learned potential, ±0.4 kJ/mol)

## C[C@H]1C[C@H]2CN(C(F)(F)F)C[C@H]2O1

conformer: shape, energy above the lowest (kJ/mol)
1: C5-N6-C7-F8 -62°, 0.0
2: C5-N6-C7-F8 -179°, 6.7
3: C5-N6-C7-F8 -63°, 10.1

## C[C@H]1C[C@@H]2CN(C(F)(F)F)C[C@H]2O1

1: C5-N6-C7-F8 51°, 0.0
2: C5-N6-C7-F8 63°, 0.8

## C[C@H]1C[C@H]2CN[C@H](F)N(C)[C@@]2(F)[C@@H](/C=N\O)[C@@H](C#N)C[C@H]1O

1: C11-C13-C14-N15 -161°; C14-N15-O16-H39 177°; C20-C21-O22-H44 -51°, 0.0
2: C11-C13-C14-N15 -161°; C14-N15-O16-H39 177°; C20-C21-O22-H44 -174°, 2.3
3: C11-C13-C14-N15 178°; C14-N15-O16-H39 179°; C20-C21-O22-H44 -179°, 3.5
4: C11-C13-C14-N15 -7°; C14-N15-O16-H39 178°; C20-C21-O22-H44 -178°, 10.1
5: C11-C13-C14-N15 -6°; C14-N15-O16-H39 179°; C20-C21-O22-H44 67°, 12.3

## C[C@H]1C[C@H]2CN[C@H](P(C)C)N[C@@H]2[C@H](C(=O)Nc2nnno2)C1

1: N6-C7-P8-C9 163°; C12-C13-C14-O15 -109°; C13-C14-N16-C17 179°; C14-N16-C17-N18 173°; C1 on C2 equatorial; C5 on C4 equatorial; N11 on C12 equatorial; C14 on C13 axial; C3 on C4 equatorial; P8 on C7 equatorial; C13 on C12 equatorial; hydrogen bond N16-H···N11 2.29 Å, 0.0
2: N6-C7-P8-C9 70°; C12-C13-C14-O15 -88°; C13-C14-N16-C17 -1°; C14-N16-C17-N18 -159°; C1 on C2 equatorial; C5 on C4 equatorial; N11 on C12 equatorial; C14 on C13 axial; C3 on C4 equatorial; P8 on C7 equatorial; C13 on C12 equatorial, 0.1
3: N6-C7-P8-C9 -82°; C12-C13-C14-O15 -88°; C13-C14-N16-C17 5°; C14-N16-C17-N18 23°; C1 on C2 equatorial; C5 on C4 equatorial; N11 on C12 equatorial; C14 on C13 axial; C3 on C4 equatorial; P8 on C7 equatorial; C13 on C12 equatorial, 0.5
4: N6-C7-P8-C9 -80°; C12-C13-C14-O15 -109°; C13-C14-N16-C17 -178°; C14-N16-C17-N18 -12°; C1 on C2 equatorial; C5 on C4 equatorial; N11 on C12 equatorial; C14 on C13 axial; C3 on C4 equatorial; P8 on C7 equatorial; C13 on C12 equatorial; hydrogen bond N16-H···N11 2.22 Å, 2.4
5: N6-C7-P8-C9 60°; C12-C13-C14-O15 -107°; C13-C14-N16-C17 179°; C14-N16-C17-N18 -6°; C1 on C2 equatorial; C5 on C4 equatorial; N11 on C12 equatorial; C14 on C13 axial; C3 on C4 equatorial; P8 on C7 equatorial; C13 on C12 equatorial, 7.2

## C[C@H]1C[C@H]2CN[C@@H](P(C)C)N[C@H]2[C@H](C(=O)Nc2nnno2)C1

1: N6-C7-P8-C9 -169°; C12-C13-C14-O15 -134°; C13-C14-N16-C17 -178°; C14-N16-C17-N18 172°; hydrogen bond N16-H···N11 1.88 Å, 0.0
2: N6-C7-P8-C9 -165°; C12-C13-C14-O15 -108°; C13-C14-N16-C17 -177°; C14-N16-C17-N18 7°; C1 on C2 equatorial; C5 on C4 equatorial; N11 on C12 axial; C14 on C13 axial; C3 on C4 axial; P8 on C7 equatorial; C13 on C12 equatorial, 4.3
3: N6-C7-P8-C9 46°; C12-C13-C14-O15 -133°; C13-C14-N16-C17 -178°; C14-N16-C17-N18 174°; hydrogen bond N16-H···N11 2.01 Å, 4.3
4: N6-C7-P8-C9 47°; C12-C13-C14-O15 -132°; C13-C14-N16-C17 -178°; C14-N16-C17-N18 -5°; hydrogen bond N16-H···N11 2.00 Å, 10.6
5: N6-C7-P8-C9 180°; C12-C13-C14-O15 -172°; C13-C14-N16-C17 179°; C14-N16-C17-N18 -165°; hydrogen bond N16-H···N11 1.83 Å, 20.0

## C[C@H]1C[C@@H]2CN[C@H](P(C)C)N[C@H]2[C@H](C(=O)Nc2nnno2)C1

1: N6-C7-P8-C9 170°; C12-C13-C14-O15 -128°; C13-C14-N16-C17 -180°; C14-N16-C17-N18 166°; hydrogen bond N16-H···N11 1.85 Å, 0.0
2: N6-C7-P8-C9 178°; C12-C13-C14-O15 -127°; C13-C14-N16-C17 -177°; C14-N16-C17-N18 164°; hydrogen bond N16-H···N11 1.83 Å, 3.8
3: N6-C7-P8-C9 61°; C12-C13-C14-O15 -129°; C13-C14-N16-C17 179°; C14-N16-C17-N18 172°; hydrogen bond N16-H···N11 1.86 Å, 5.7
4: N6-C7-P8-C9 -79°; C12-C13-C14-O15 -24°; C13-C14-N16-C17 -6°; C14-N16-C17-N18 5°, 12.1
5: N6-C7-P8-C9 59°; C12-C13-C14-O15 -129°; C13-C14-N16-C17 178°; C14-N16-C17-N18 -8°; hydrogen bond N16-H···N11 1.86 Å, 14.9